Deprotonation enthalpy by substituent, calculated (gas phase, 298.15 K, machine-learned potential, ±1.8 kJ/mol)

substituent: molecule, product, deprotonation enthalpy (kJ/mol)
nitro: C#CCOC[N+](=O)[O-], C#CCO[CH-][N+](=O)[O-], 1480
formyl: C#CCOCC=O, C#CCO[CH-]C=O, 1496
acetyl: C#CCOCC(C)=O, C#CCO[CH-]C(C)=O, 1512
carboxy: C#CCOCC(=O)O, C#CCO[CH-]C(=O)O, 1526
methylsulfonyl: C#CCOCS(C)(=O)=O, C#CCO[CH-]S(C)(=O)=O, 1526
methoxycarbonyl: C#CCOCC(=O)OC, C#CCO[CH-]C(=O)OC, 1534
cyano: C#CCOCC#N, C#CCO[CH-]C#N, 1550
carbamoyl: C#CCOCC(N)=O, C#CCO[CH-]C(N)=O, 1559